# Bonds broken and formed (computed, gas phase, 298.15 K, bond dissociation enthalpies in kJ/mol, ±1.9 kJ/mol)

CC(Br)P(C)C + CCl → CCC(Br)P(C)C + Cl: ΔH -31 kJ/mol
  broken: C-H in CC(Br)P(C)C 417, C-Cl in CCl 350
  formed: C-C in CCC(Br)P(C)C 367, H-Cl in Cl 431